## Bond dissociation enthalpies of CCOC(=O)NCC(N)=O, computed (gas phase, 298.15 K, ±2 kJ/mol)

bond: radicals formed; bond dissociation enthalpy (kJ/mol)
N-H: CCOC(=O)NCC([NH])=O + hydrogen atom ([H]); 475.7
N-H: CCOC(=O)[N]CC(N)=O + hydrogen atom ([H]); 454.7
C-H: [CH2]COC(=O)NCC(N)=O + hydrogen atom ([H]); 430.7
C-N: CCOC(=O)NC[C]=O + amino radical ([NH2]); 421.9
C-N: CCO[C]=O + [NH]CC(N)=O; 419.9
C-O: CC[O] + NC(=O)CN[C]=O; 419.3
C-H: C[CH]OC(=O)NCC(N)=O + hydrogen atom ([H]); 409.6
C-N: CCOC([NH])=O + [CH2]C(N)=O; 392.7
C-C: methyl radical ([CH3]) + [CH2]OC(=O)NCC(N)=O; 378.8
C-O: ethyl radical ([CH2]C) + NC(=O)CNC([O])=O; 378.0
C-H: CCOC(=O)N[CH]C(N)=O + hydrogen atom ([H]); 354.8
C-C: [CH2]NC(=O)OCC + N[C]=O; 344.1